Conformers, computed (isolated molecules, atoms numbered as in the SMILES, hydrogens last, ±0.1 kcal/mol)

**N#CCO[P@](=O)(O)OP(=O)(O)O**

conformer: shape, energy above the lowest (kcal/mol)
1: C2-C3-O4-P5 -80°; C3-O4-P5-O6 -28°; O4-P5-O7-H15 -153°; O4-P5-O8-P9 178°; P5-O8-P9-O10 -53°; hydrogen bond O7-H···O10 1.99 Å; hydrogen bond O12-H···O6 2.06 Å, 0.00
2: C2-C3-O4-P5 157°; C3-O4-P5-O6 -24°; O4-P5-O7-H15 -155°; O4-P5-O8-P9 179°; P5-O8-P9-O10 -54°; hydrogen bond O7-H···O10 1.99 Å; hydrogen bond O12-H···O6 2.04 Å, 0.38
3: C2-C3-O4-P5 78°; C3-O4-P5-O6 169°; O4-P5-O7-H15 -156°; O4-P5-O8-P9 180°; P5-O8-P9-O10 -55°; hydrogen bond O7-H···O10 1.95 Å; hydrogen bond O11-H···O6 2.06 Å, 0.47
4: C2-C3-O4-P5 162°; C3-O4-P5-O6 -36°; O4-P5-O7-H15 69°; O4-P5-O8-P9 -92°; P5-O8-P9-O10 67°; hydrogen bond O12-H···O6 1.94 Å, 0.86
5: C2-C3-O4-P5 -84°; C3-O4-P5-O6 -69°; O4-P5-O7-H15 135°; O4-P5-O8-P9 -95°; P5-O8-P9-O10 30°; hydrogen bond O12-H···N1 2.16 Å, 1.69

**NC(=O)CO[P@](=O)(O)OP(=O)(O)O**

1: H14-N1-C2-O3 3°; N1-C2-C4-O5 173°; C2-C4-O5-P6 -96°; C4-O5-P6-O7 -20°; O5-P6-O8-H18 -74°; hydrogen bond O8-H···O11 1.75 Å; hydrogen bond O12-H···O3 1.63 Å, 0.00
2: H14-N1-C2-O3 2°; N1-C2-C4-O5 -177°; C2-C4-O5-P6 -105°; C4-O5-P6-O7 -20°; O5-P6-O8-H18 -73°; hydrogen bond O8-H···O11 1.76 Å; hydrogen bond O12-H···O3 1.64 Å, 0.69
3: H14-N1-C2-O3 4°; N1-C2-C4-O5 -172°; C2-C4-O5-P6 -69°; C4-O5-P6-O7 -143°; O5-P6-O8-H18 -36°; hydrogen bond O8-H···O3 1.73 Å; hydrogen bond O12-H···O7 1.75 Å, 2.22
4: H14-N1-C2-O3 -5°; N1-C2-C4-O5 168°; C2-C4-O5-P6 74°; C4-O5-P6-O7 28°; O5-P6-O8-H18 47°; hydrogen bond O8-H···O3 1.85 Å; hydrogen bond O12-H···O7 1.86 Å, 4.91

**O=C(O)CCO[P@](=O)(O)OP(=O)(O)O**

1: O1-C2-O3-H15 0°; O1-C2-C4-C5 -24°; C2-C4-C5-O6 -67°; C4-C5-O6-P7 150°; C5-O6-P7-O8 -170°; hydrogen bond O13-H···O8 1.89 Å; hydrogen bond O14-H···O1 1.84 Å, 0.00
2: O1-C2-O3-H15 1°; O1-C2-C4-C5 -82°; C2-C4-C5-O6 49°; C4-C5-O6-P7 67°; C5-O6-P7-O8 7°; hydrogen bond O9-H···O1 1.86 Å; hydrogen bond O14-H···O8 1.89 Å, 0.35
3: O1-C2-O3-H15 1°; O1-C2-C4-C5 7°; C2-C4-C5-O6 -65°; C4-C5-O6-P7 127°; C5-O6-P7-O8 20°; hydrogen bond O9-H···O1 1.88 Å; hydrogen bond O14-H···O8 1.86 Å, 0.62
4: O1-C2-O3-H15 20°; O1-C2-C4-C5 -92°; C2-C4-C5-O6 68°; C4-C5-O6-P7 -93°; C5-O6-P7-O8 -126°; hydrogen bond O3-H···O12 1.76 Å; hydrogen bond O9-H···O1 1.74 Å, 1.70
5: O1-C2-O3-H15 1°; O1-C2-C4-C5 -5°; C2-C4-C5-O6 173°; C4-C5-O6-P7 71°; C5-O6-P7-O8 -74°; hydrogen bond O13-H···O8 1.85 Å, 2.02